Vibrations of COc1ccc([C@](O)(NC(=O)O)c2cccc(O)c2)c(C)n1, C15H16N2O5 (calculated, gas phase, harmonic)

Frequencies (harmonic, cm-1): 22, 36, 46, 62, 68, 85, 107, 122, 152, 181, 190, 212, 224, 232, 242, 252, 272, 291, 315, 343, 377, 396, 427, 435, 449, 463, 472, 516, 534, 535, 544, 569, 583, 588, 637, 645, 649, 683, 712, 728, 774, 781, 797, 815, 831, 851, 894, 917, 961, 980, 985, 992, 1013, 1015, 1031, 1059, 1081, 1085, 1096, 1124, 1145, 1170, 1180, 1185, 1194, 1208, 1213, 1221, 1262, 1291, 1304, 1332, 1339, 1347, 1348, 1406, 1430, 1441, 1463, 1481, 1494, 1494, 1510, 1511, 1519, 1527, 1547, 1625, 1642, 1643, 1665, 1787, 3054, 3058, 3130, 3132, 3154, 3166, 3170, 3191, 3203, 3206, 3222, 3226, 3641, 3711, 3808, 3842
Zero-point energy: 187.7 kcal/mol
Entropy at 298.15 K (vibrations below 60 cm^-1 counted as 60): 614.4 J/(mol K)
Rotational constants (GHz): 0.378, 0.204, 0.157